Electron affinities of radicals, calculated (gas phase, 298.15 K, machine-learned potential, ±2 kJ/mol):

radical: anion | electron affinity (kJ/mol)
- COc1cc([NH])ccn1: COc1cc([NH-])ccn1 | 218.1